Bond lengths and angles of CC(=O)/C(O)=C(/F)[C@@H](F)Sc1nnn[nH]1 (computed, gas phase, atoms numbered as in the SMILES, hydrogens last)

bond: length (Å)
C1-C2: 1.496
C2=O3: 1.220
C2-C4: 1.482
C4-O5: 1.358
C4=C6: 1.343
C6-F7: 1.343
C6-C8: 1.489
C8-F9: 1.373
C8-S10: 1.818
S10-C11: 1.743
C11:N12: 1.315
N12:N13: 1.359
N13:N14: 1.292
N14:N15: 1.339
N15:C11: 1.344

angle: value (degrees)
C1-C2-O3: 122.4
C1-C2-C4: 116.4
O3-C2-C4: 121.2
C2-C4-O5: 114.3
C2-C4-C6: 123.9
O5-C4-C6: 121.8
C4-C6-F7: 116.8
C4-C6-C8: 129.1
F7-C6-C8: 114.1
C6-C8-F9: 108.3
C6-C8-S10: 110.5
F9-C8-S10: 110.7
C8-S10-C11: 99.1
S10-C11-N12: 126.0